Calculated enthalpies of isomers (gas phase, 298.15 K)

**C9H16Si (±1.9 kJ/mol)**

isomer: ΔH relative to the lowest isomer listed (kJ/mol)
CC#C/C=C(\C)[Si](C)(C)C: 13.9
C=C(C)C=C=C[Si](C)(C)C: 0.0

**C7H13F (±0.8 kJ/mol)**

CC[C@@H]1CC[C@H](F)C1: 0.3
CC[C@@H]1CC[C@@H](F)C1: 0.0

**C9H13NO3 (±1 kJ/mol)**

C#CCC/N=C(/CCC(=O)O)OC: 11.7
C#CCC/N=C(\CCC(=O)O)OC: 0.0